# Geometry, calculated (isolated molecules, Å, at the energy minimum)

## C#CC/C=C\OCCC(C)=O, C9H12O2

23
C9H12O2
C 1.676 -2.934 -0.995
H -1.388 -3.299 -0.147
H -1.328 -1.812 -1.077
H -0.150 2.981 -0.933
C -0.860 -1.559 0.986
C 2.092 1.024 -0.010
C -0.835 -2.368 -0.281
C -1.337 -0.318 1.061
O 0.679 2.116 1.568
H 1.845 -0.006 -0.280
H 2.490 1.505 -0.905
H -1.763 2.167 0.883
H 2.831 1.032 0.784
H -2.381 2.094 -0.782
C -1.641 1.694 -0.094
H -1.307 0.260 1.978
O -1.920 0.300 -0.006
C -0.237 1.938 -0.619
C 0.536 -2.689 -0.685
C 0.839 1.720 0.434
H 2.675 -3.162 -1.271
H -0.456 -2.000 1.885
H -0.058 1.314 -1.495

Rotational constants (GHz): 1.408, 0.787, 0.606

## C#CC/C=C/OCO, C6H8O2

16
C6H8O2
C -0.464 0.396 -0.081
H 3.065 0.434 -1.661
H -2.564 0.256 -0.440
H -2.148 0.959 1.101
H 2.852 1.862 0.097
C 2.100 0.683 -1.224
C -1.873 0.167 0.401
C -2.276 -2.187 1.586
H -0.268 1.363 -0.521
H -2.446 -3.121 2.060
C 0.503 -0.511 0.043
C -2.095 -1.124 1.049
H 0.338 -1.461 0.528
O 1.794 -0.408 -0.394
H 1.341 0.789 -1.999
O 2.139 1.903 -0.545

Rotational constants (GHz): 5.665, 0.925, 0.831

## C#CC/C=C\OCOC(C)=O, C8H10O3

21
C8H10O3
C -2.059 1.147 1.171
O -0.472 -0.144 2.440
O 1.903 -0.037 0.588
H 2.211 1.941 1.072
H 1.360 -0.414 -2.668
C -0.708 0.743 1.668
H -3.081 -1.438 -2.325
H -2.165 0.788 0.147
H -2.153 2.230 1.162
C 1.591 1.089 1.348
C 1.903 0.197 -0.766
C -0.939 -1.661 -1.616
H 0.862 -2.718 -1.565
H 0.473 -1.864 -0.080
C 1.280 -0.618 -1.609
H 1.717 0.805 2.387
C -2.077 -1.533 -1.993
H 2.465 1.066 -1.089
H -2.823 0.696 1.794
O 0.261 1.516 1.101
C 0.449 -1.790 -1.166

Rotational constants (GHz): 1.302, 0.919, 0.630